## Computed reaction thermochemistry (gas phase, 298.15 K, from a machine-learned potential, ±0.6 kcal/mol)

| reaction | type | ΔH (kcal/mol) |
| --- | --- | --- |
| CCCC(O)(CSC)OC ⇌ CCCC(=O)CSC + CO | reverse of the addition of methanol to the carbonyl group | 9.0 |
| CCCC=O + CCSC ⇌ CCCC(=O)CSC + C | reverse of the exchange of groups with methane | -10.5 |
| CCCC(O)CSC ⇌ CCCC(=O)CSC + [H][H] | reverse of the hydrogenation of the C=O bond | 14.8 |
| CCCC(CSC)=NC + O ⇌ CCCC(=O)CSC + CN | reverse of the imine formation with methylamine | -0.7 |
| CCCC(O)(O)CSC ⇌ CCCC(=O)CSC + O | reverse of the hydration of the carbonyl group | 6.0 |
| CCCC(=O)CSCCl + Cl ⇌ CCCC(=O)CSC + ClCl | reverse of the chlorination of a saturated carbon | 26.8 |
| CCCC(C)=O + CSC ⇌ CCCC(=O)CSC + C | reverse of the exchange of groups with methane | -3.8 |
| CCCC(O)(C#N)CSC ⇌ CCCC(=O)CSC + C#N | reverse of the addition of hydrogen cyanide to the carbonyl group | 11.8 |
| CC(=S)c1cccc([N+](=O)[O-])c1 + O ⇌ CC(=S)c1ccccc1 + O[N+](=O)[O-] | reverse of the nitration of the aromatic ring with nitric acid | 29.9 |
| CC(=S)c1cccc(Cl)c1 + Cl ⇌ CC(=S)c1ccccc1 + ClCl | reverse of the chlorination of the aromatic ring | 29.0 |
| CC(=S)c1ccccc1[N+](=O)[O-] + O ⇌ CC(=S)c1ccccc1 + O[N+](=O)[O-] | reverse of the nitration of the aromatic ring with nitric acid | 24.5 |
| CC(=S)c1ccccc1Cl + Cl ⇌ CC(=S)c1ccccc1 + ClCl | reverse of the chlorination of the aromatic ring | 25.2 |
| CC=S + Cc1ccccc1 ⇌ CC(=S)c1ccccc1 + C | reverse of the exchange of groups with methane | -9.1 |
| S=C(CCl)c1ccccc1 + Cl ⇌ CC(=S)c1ccccc1 + ClCl | reverse of the chlorination of a saturated carbon | 25.2 |
| CC(=O)ON=CC=NO + O ⇌ CC(=O)ON=CC=O + NO | reverse of the oxime formation | 16.0 |
| CC(=O)ON=CC(=O)O + O ⇌ CC(=O)ON=CC=O + OO | reverse of the oxidation of the C(=O)-H group with hydrogen peroxide | 85.8 |
| O=CC=NOC(=O)CCl + Cl ⇌ CC(=O)ON=CC=O + ClCl | reverse of the chlorination of a saturated carbon | 21.8 |
| C=O + CC=NOC(C)=O ⇌ CC(=O)ON=CC=O + C | reverse of the exchange of groups with methane | -6.9 |
| CC(=O)ON=CCO ⇌ CC(=O)ON=CC=O + [H][H] | reverse of the hydrogenation of the C=O bond | 19.0 |
| CC(=O)ON=CC(O)C#N ⇌ CC(=O)ON=CC=O + C#N | reverse of the addition of hydrogen cyanide to the carbonyl group | 11.3 |
| COC(O)C=NOC(C)=O ⇌ CC(=O)ON=CC=O + CO | reverse of the addition of methanol to the carbonyl group | 11.5 |
| CN=CC=NOC(C)=O + O ⇌ CC(=O)ON=CC=O + CN | reverse of the imine formation with methylamine | 8.3 |
| CC(C)CN + CO ⇌ CC(CN)CO + C | reverse of the exchange of groups with methane | -8.6 |
| CC(Cl)(CN)CO + Cl ⇌ CC(CN)CO + ClCl | reverse of the chlorination of a saturated carbon | 32.3 |
| CC(C)CO + CN ⇌ CC(CN)CO + C | reverse of the exchange of groups with methane | -7.4 |
| C=C(C)CN + O ⇌ CC(CN)CO | reverse of the loss of water | -9.2 |
| CC(CO)C(N)Cl + Cl ⇌ CC(CN)CO + ClCl | reverse of the chlorination of a saturated carbon | 34.8 |
| CC(C=O)CN + [H][H] ⇌ CC(CN)CO | reverse of the loss of hydrogen from the alcohol | -18.7 |
| N + O=C(O)CC1CCC1 ⇌ NC(=O)CC1CCC1 + O | reverse of the hydrolysis of the C(=O)-N bond | -0.2 |
| NC(=O)C(Cl)C1CCC1 + Cl ⇌ NC(=O)CC1CCC1 + ClCl | reverse of the chlorination of a saturated carbon | 30.3 |
| CC(N)=O + CC1CCC1 ⇌ NC(=O)CC1CCC1 + C | reverse of the exchange of groups with methane | -2.8 |
| CCCCCC(N)=O ⇌ NC(=O)CC1CCC1 + [H][H] | reverse of the opening of the four-membered ring with hydrogen | 34.2 |
| CCC(C)CC(N)=O ⇌ NC(=O)CC1CCC1 + [H][H] | reverse of the opening of the four-membered ring with hydrogen | 35.3 |
| NC(=O)CC1CC(Cl)C1 + Cl ⇌ NC(=O)CC1CCC1 + ClCl | reverse of the chlorination of a saturated carbon | 32.5 |
| CCC1CCC1 + NC=O ⇌ NC(=O)CC1CCC1 + C | reverse of the exchange of groups with methane | -8.5 |
| O=[N+]([O-])c1cnoc1O + O ⇌ Oc1ccno1 + O[N+](=O)[O-] | reverse of the nitration of the aromatic ring with nitric acid | 29.8 |
| O=[N+]([O-])c1cc(O)on1 + O ⇌ Oc1ccno1 + O[N+](=O)[O-] | reverse of the nitration of the aromatic ring with nitric acid | 21.6 |
| Oc1cc(Cl)no1 + Cl ⇌ Oc1ccno1 + ClCl | reverse of the chlorination of the aromatic ring | 26.6 |
| Oc1oncc1Cl + Cl ⇌ Oc1ccno1 + ClCl | reverse of the chlorination of the aromatic ring | 23.4 |
| NCC1SCCC1Cl + Cl ⇌ NCC1CCCS1 + ClCl | reverse of the chlorination of a saturated carbon | 31.2 |
| NCC1CCCS1=O + O ⇌ NCC1CCCS1 + OO | reverse of the oxidation of the sulfur atom with hydrogen peroxide | 51.3 |
| NC(Cl)C1CCCS1 + Cl ⇌ NCC1CCCS1 + ClCl | reverse of the chlorination of a saturated carbon | 35.8 |
| CC1CCCS1 + CN ⇌ NCC1CCCS1 + C | reverse of the exchange of groups with methane | -5.5 |
| CN1CCN(CN)CC1Cl + Cl ⇌ CN1CCN(CN)CC1 + ClCl | reverse of the chlorination of a saturated carbon | 34.8 |
| CN1CCN(C(N)Cl)CC1 + Cl ⇌ CN1CCN(CN)CC1 + ClCl | reverse of the chlorination of a saturated carbon | 37.1 |
| CC(=O)CC(O)CC#N ⇌ CC(=O)CC=CC#N + O | reverse of the addition of water to the C=C bond | 12.9 |
| CC(O)(O)CC=CC#N ⇌ CC(=O)CC=CC#N + O | reverse of the hydration of the carbonyl group | 6.1 |
| COC(C)(O)CC=CC#N ⇌ CC(=O)CC=CC#N + CO | reverse of the addition of methanol to the carbonyl group | 9.5 |
| CC(=O)CCC(O)C#N ⇌ CC(=O)CC=CC#N + O | reverse of the addition of water to the C=C bond | 8.4 |
| CN=C(C)CC=CC#N + O ⇌ CC(=O)CC=CC#N + CN | reverse of the imine formation with methylamine | 0.5 |
| CC(CC=CC#N)=NO + O ⇌ CC(=O)CC=CC#N + NO | reverse of the oxime formation | 10.7 |
| CC(=O)CCC(Cl)C#N ⇌ CC(=O)CC=CC#N + Cl | reverse of the addition of hydrogen chloride to the C=C bond | 9.6 |
| CC(=O)CC(Br)C(Br)C#N ⇌ CC(=O)CC=CC#N + BrBr | reverse of the addition of bromine to the C=C bond | 21.2 |
| O=[N+]([O-])c1nc2c(o1)NC2 + O ⇌ c1nc2c(o1)NC2 + O[N+](=O)[O-] | reverse of the nitration of the aromatic ring with nitric acid | 19.3 |
| ClC1Nc2ocnc21 + Cl ⇌ c1nc2c(o1)NC2 + ClCl | reverse of the chlorination of a saturated carbon | 29.8 |
| Clc1nc2c(o1)NC2 + Cl ⇌ c1nc2c(o1)NC2 + ClCl | reverse of the chlorination of the aromatic ring | 26.0 |
| CCCN + CCCO ⇌ CC(CN)CCO + C | reverse of the exchange of groups with methane | -7.2 |
| CC(Cl)(CN)CCO + Cl ⇌ CC(CN)CCO + ClCl | reverse of the chlorination of a saturated carbon | 31.5 |
| CC(CN)CC=O + [H][H] ⇌ CC(CN)CCO | reverse of the loss of hydrogen from the alcohol | -18.3 |
| C=CC(C)CN + O ⇌ CC(CN)CCO | reverse of the loss of water | -10.4 |
| CC(CCO)C(N)Cl + Cl ⇌ CC(CN)CCO + ClCl | reverse of the chlorination of a saturated carbon | 34.8 |
| CCCCO + CCN ⇌ CC(CN)CCO + C | reverse of the exchange of groups with methane | -7.2 |